Conformers (calculated, gas phase, atoms numbered as in the SMILES, hydrogens last, machine-learned potential, ±0.1 kcal/mol)

C#C/C=C\CCOC

| conformer | shape | ΔE (kcal/mol) |
| --- | --- | --- |
| 1 | C3-C4-C5-C6 -118°; C4-C5-C6-O7 -62°; C5-C6-O7-C8 178° | 0.00 |
| 2 | C3-C4-C5-C6 -109°; C4-C5-C6-O7 -175°; C5-C6-O7-C8 -179° | 0.54 |
| 3 | C3-C4-C5-C6 -122°; C4-C5-C6-O7 55°; C5-C6-O7-C8 67° | 0.94 |

18
C#C/C=C\CCOC conformer 1, 0.00 kcal/mol
C 1.109 3.752 -0.340
C 0.151 3.022 -0.241
C -0.999 2.182 -0.143
C -0.978 0.941 0.365
C 0.239 0.252 0.888
C 0.560 -1.005 0.102
O -0.515 -1.909 0.238
C -0.300 -3.082 -0.510
H 1.952 4.391 -0.425
H -1.929 2.596 -0.509
H -1.903 0.380 0.385
H 0.079 -0.033 1.931
H 1.096 0.924 0.849
H 1.482 -1.463 0.478
H 0.712 -0.761 -0.957
H -1.149 -3.737 -0.342
H -0.222 -2.859 -1.578
H 0.616 -3.590 -0.192

18
C#C/C=C\CCOC conformer 2, 0.54 kcal/mol
C 3.469 1.109 -0.354
C 2.886 0.061 -0.498
C 2.225 -1.193 -0.657
C 0.905 -1.322 -0.857
C -0.069 -0.193 -0.927
C -0.959 -0.163 0.302
O -1.932 0.839 0.121
C -2.779 0.942 1.242
H 3.978 2.032 -0.228
H 2.848 -2.076 -0.611
H 0.509 -2.326 -0.955
H -0.708 -0.308 -1.804
H 0.454 0.758 -1.014
H -0.358 0.045 1.195
H -1.445 -1.137 0.449
H -3.499 1.728 1.033
H -3.311 0.003 1.422
H -2.213 1.201 2.142

18
C#C/C=C\CCOC conformer 3, 0.94 kcal/mol
C -0.500 -3.008 0.582
C 0.223 -2.324 -0.104
C 1.070 -1.536 -0.939
C 1.435 -0.278 -0.656
C 1.012 0.494 0.548
C 0.305 1.794 0.165
O -0.795 1.612 -0.697
C -1.869 0.933 -0.085
H -1.132 -3.608 1.187
H 1.420 -2.003 -1.849
H 2.070 0.236 -1.369
H 1.891 0.769 1.137
H 0.380 -0.122 1.186
H 0.994 2.442 -0.376
H -0.012 2.316 1.076
H -2.699 0.959 -0.785
H -1.625 -0.108 0.135
H -2.168 1.433 0.843

C[Si](C)(C)CC(=O)OC(=O)CS(C)(=O)=O

| conformer | shape | ΔE (kcal/mol) |
| --- | --- | --- |
| 1 | C1-Si2-C5-C6 167°; Si2-C5-C6-O7 87°; C5-C6-O8-C9 -71°; C6-O8-C9-O10 -12°; O8-C9-C11-S12 -104° | 0.00 |
| 2 | C1-Si2-C5-C6 -175°; Si2-C5-C6-O7 -86°; C5-C6-O8-C9 -157°; C6-O8-C9-O10 48°; O8-C9-C11-S12 76° | 1.38 |
| 3 | C1-Si2-C5-C6 49°; Si2-C5-C6-O7 -99°; C5-C6-O8-C9 173°; C6-O8-C9-O10 135°; O8-C9-C11-S12 -97° | 2.25 |
| 4 | C1-Si2-C5-C6 -59°; Si2-C5-C6-O7 -51°; C5-C6-O8-C9 -64°; C6-O8-C9-O10 -12°; O8-C9-C11-S12 -108° | 2.53 |
| 5 | C1-Si2-C5-C6 -59°; Si2-C5-C6-O7 -86°; C5-C6-O8-C9 -174°; C6-O8-C9-O10 -113°; O8-C9-C11-S12 -155° | 3.93 |

CCCC#CCN(C)C

| conformer | shape | ΔE (kcal/mol) |
| --- | --- | --- |
| 1 | C1-C2-C3-C4 -63°; C5-C6-N7-C8 62° | 0.00 |
| 2 | C1-C2-C3-C4 -63°; C5-C6-N7-C8 -61° | 0.03 |
| 3 | C1-C2-C3-C4 63°; C5-C6-N7-C8 -62° | 0.21 |
| 4 | C1-C2-C3-C4 180°; C5-C6-N7-C8 -62° | 0.24 |
| 5 | C1-C2-C3-C4 179°; C5-C6-N7-C8 -62° | 0.29 |